Calculated interaction energies (gas phase, molecules kept rigid in the shapes that they have in contact, zero with the same shapes far apart, ±0.4 kJ/mol):

C[C@@H](O)CF and uracil (O=c1cc[nH]c(=O)[nH]1), O···H

distance (Å)	interaction energy (kJ/mol)
1.45	-14
1.65	-39
1.85	-45
2.05	-42
2.25	-36
2.55	-28
2.85	-21
3.35	-13
3.85	-8
4.85	-4
5.85	-2
7.85	-1

C[SiH2]C(N)=O and chlorobenzene (Clc1ccccc1), Si···Cl

distance (Å)	interaction energy (kJ/mol)
3.37	-13
3.57	-20
3.77	-22
3.97	-21
4.17	-19
4.47	-15
4.77	-11
5.27	-7
5.77	-5
6.77	-2
7.77	-1
9.77	-1